Computed conformers (gas phase, atoms numbered as in the SMILES, hydrogens last, ±0.004 eV)

**CSC/N=C/CC#N**

conformer,shape,relative energy (eV)
1,C1-S2-C3-N4 -75°; S2-C3-N4-C5 -6°; N4-C5-C6-C7 -127°,0.000
2,C1-S2-C3-N4 67°; S2-C3-N4-C5 114°; N4-C5-C6-C7 -129°,0.041
3,C1-S2-C3-N4 -68°; S2-C3-N4-C5 -117°; N4-C5-C6-C7 127°,0.042
4,C1-S2-C3-N4 66°; S2-C3-N4-C5 115°; N4-C5-C6-C7 130°,0.054

**CO[C@@]1(S(=O)(=O)N[C@@H]2C[C@H](N(C)C)C[C@H]2NN)CS[C@@H](Cl)[C@H]1CO**

conformer,shape,relative energy (eV)
1,C1-O2-C3-S4 -61°; O2-C3-S4-O5 -48°; C3-S4-N7-C8 128°; S4-N7-C8-C9 -61°; C9-C10-N11-C12 -172°; hydrogen bond O24-H···N11 1.92 Å,0.000
2,C1-O2-C3-S4 -68°; O2-C3-S4-O5 98°; C3-S4-N7-C8 -69°; S4-N7-C8-C9 -80°; C9-C10-N11-C12 165°; hydrogen bond N17-H···O24 2.15 Å,0.003
3,C1-O2-C3-S4 -86°; O2-C3-S4-O5 67°; C3-S4-N7-C8 79°; S4-N7-C8-C9 -122°; C9-C10-N11-C12 62°; hydrogen bond N7-H···N11 2.14 Å,0.037
4,C1-O2-C3-S4 -58°; O2-C3-S4-O5 -43°; C3-S4-N7-C8 -92°; S4-N7-C8-C9 -103°; C9-C10-N11-C12 177°,0.059
5,C1-O2-C3-S4 64°; O2-C3-S4-O5 157°; C3-S4-N7-C8 62°; S4-N7-C8-C9 -179°; C9-C10-N11-C12 167°,0.292